Calculated conformers (gas phase, atoms numbered as in the SMILES, hydrogens last, machine-learned potential, ±0.1 kcal/mol)

**CSc1ccncc1C(N)=O**

{"conformer": "1", "shape": "C1-S2-C3-C4 122°; C7-C8-C9-N10 141°; C8-C9-N10-H18 178°", "relative_energy_kcal_per_mol": 0.00}
{"conformer": "2", "shape": "C1-S2-C3-C4 -102°; C7-C8-C9-N10 -62°; C8-C9-N10-H18 -16°", "relative_energy_kcal_per_mol": 1.26}
{"conformer": "3", "shape": "C1-S2-C3-C4 152°; C7-C8-C9-N10 -50°; C8-C9-N10-H18 -8°", "relative_energy_kcal_per_mol": 1.52}

**CSc1ccncc1NC(C)=O**

{"conformer": "1", "shape": "C1-S2-C3-C4 -68°; C7-C8-N9-C10 -1°; C8-N9-C10-C11 176°", "relative_energy_kcal_per_mol": 0.00}
{"conformer": "2", "shape": "C1-S2-C3-C4 -115°; C7-C8-N9-C10 52°; C8-N9-C10-C11 -10°", "relative_energy_kcal_per_mol": 2.20}

**CSc1ccncc1S(C)(=O)=O**

{"conformer": "1", "shape": "C1-S2-C3-C4 11°; C7-C8-S9-C10 -105°", "relative_energy_kcal_per_mol": 0.00}
{"conformer": "2", "shape": "C1-S2-C3-C4 97°; C7-C8-S9-C10 114°", "relative_energy_kcal_per_mol": 1.94}
{"conformer": "3", "shape": "C1-S2-C3-C4 -90°; C7-C8-S9-C10 3°", "relative_energy_kcal_per_mol": 6.40}

**CSc1ccncc1SC**

{"conformer": "1", "shape": "C1-S2-C3-C4 -2°; C7-C8-S9-C10 100°", "relative_energy_kcal_per_mol": 0.00}
{"conformer": "2", "shape": "C1-S2-C3-C4 -112°; C7-C8-S9-C10 -107°", "relative_energy_kcal_per_mol": 2.94}

**CSc1cnccc1C(C)C**

{"conformer": "1", "shape": "C1-S2-C3-C4 -104°; C7-C8-C9-C10 -64°", "relative_energy_kcal_per_mol": 0.00}
{"conformer": "2", "shape": "C1-S2-C3-C4 -74°; C7-C8-C9-C10 116°", "relative_energy_kcal_per_mol": 1.64}

**CSc1cnccc1C(N)=O**

{"conformer": "1", "shape": "C1-S2-C3-C4 112°; C7-C8-C9-N10 152°; C8-C9-N10-H18 10°", "relative_energy_kcal_per_mol": 0.00}
{"conformer": "2", "shape": "C1-S2-C3-C4 -101°; C7-C8-C9-N10 -66°; C8-C9-N10-H18 -16°", "relative_energy_kcal_per_mol": 1.54}
{"conformer": "3", "shape": "C1-S2-C3-C4 142°; C7-C8-C9-N10 -49°; C8-C9-N10-H18 -11°", "relative_energy_kcal_per_mol": 3.51}